**Reaction enthalpies from bond strengths, calculated (isolated molecules, 298.15 K, bond dissociation enthalpies in kJ/mol, machine-learned potential, ±2 kJ/mol)**

CC=CC(C)(C)C + ClCl -> Cl + CC(C)(C)C=CCCl
Broken: H-C in CC=CC(C)(C)C 366.3, Cl-Cl in ClCl 242.0
Formed: H-Cl in Cl 431.1, C-Cl in CC(C)(C)C=CCCl 294.6
ΔH = 608.3 - 725.7 = -117.4 kJ/mol

CC=CC1CC1 + OO -> O + OCC=CC1CC1
Broken: H-C in CC=CC1CC1 355.9, O-O in OO 209.5
Formed: H-O in O 496.4, C-O in OCC=CC1CC1 323.4
ΔH = 565.4 - 819.8 = -254.4 kJ/mol